Geometry, calculated (gas phase, Å, at the energy minimum)

17
C7H9N
C -0.278 0.941 2.014
H -0.800 -1.683 -0.099
C 0.249 0.043 -0.842
H 0.780 0.898 -0.419
H 0.675 -1.279 0.778
H 2.055 -1.041 -1.276
C -0.214 -0.856 0.307
C 1.169 -0.700 -1.809
H -1.391 -0.827 2.110
C -0.916 0.579 -1.558
H -1.932 0.314 0.893
H 1.482 -0.056 -2.627
C 0.389 1.805 2.526
H 0.663 -1.568 -2.229
C -1.044 -0.118 1.358
N -1.847 0.979 -2.116
H 0.960 2.570 2.990
SMILES: C#CCC[C@@H](C)C#N

17
C4H7N5O
C -1.971 -0.984 -0.509
H -1.292 1.633 -1.293
O -3.894 -1.465 -1.455
H -2.005 -1.976 -0.075
N -0.680 1.118 -0.685
C 2.265 0.776 1.248
H -4.507 -1.013 -2.039
H 2.065 0.788 2.319
C 0.965 0.673 0.516
H 2.749 -1.193 1.171
N -2.886 -0.529 -1.274
H 2.728 1.727 0.993
H 3.433 -0.319 -0.009
N 3.201 -0.308 0.976
N 0.189 -0.449 0.558
C -0.836 -0.128 -0.211
N 0.476 1.649 -0.231
SMILES: NCc1n[nH]c(/C=N/O)n1

24
C9H7N7O
H 0.234 5.068 0.882
H 0.570 0.325 -1.493
N -1.179 -5.211 -0.171
N 1.812 4.705 -0.388
C 2.443 3.747 -1.067
N 2.135 2.453 -1.106
C 0.765 0.612 -0.460
H -0.518 2.668 0.940
N -0.333 -4.234 -0.614
C -0.801 -0.907 0.410
O -0.376 0.355 0.351
C 0.758 4.303 0.324
C -2.398 -2.255 1.337
N -1.891 -1.044 1.201
H 0.427 -4.472 -1.226
H 1.619 0.031 -0.111
H -3.269 -2.367 1.969
C -0.693 -3.040 -0.104
H 3.299 4.054 -1.653
C 1.076 2.076 -0.385
N -0.146 -1.833 -0.272
N -2.064 -4.681 0.600
C 0.337 2.981 0.362
C -1.805 -3.333 0.675
SMILES: c1cc(COc2ncc3nn[nH]c3n2)ncn1

15
C5H8O2
H -0.326 -1.665 -0.878
H -1.207 1.091 1.952
H -2.030 1.156 0.388
C -0.456 -0.297 0.498
H 0.012 -0.946 1.243
H 3.335 -1.592 -1.435
H -2.342 -0.189 1.496
O -1.015 -1.078 -0.552
C -1.581 0.492 1.123
C 0.630 0.614 -0.093
H -0.425 0.879 -1.671
O 0.095 1.451 -1.095
C 2.568 -0.966 -1.049
H 1.016 1.271 0.686
C 1.726 -0.221 -0.612
SMILES: C#C[C@@H](O)[C@@H](C)O